## Conformers of C=CCC1=CCC[C@@H]1c1ccc(C(F)(F)F)cc1 (computed, isolated molecules, atoms numbered as in the SMILES, hydrogens last, machine-learned potential, ±0.004 eV)

| conformer | shape | energy above the lowest (eV) |
| --- | --- | --- |
| 1 | C1-C2-C3-C4 -114°; C2-C3-C4-C5 -115°; C7-C8-C9-C10 115°; C11-C12-C13-F14 102° | 0.000 |
| 2 | C1-C2-C3-C4 118°; C2-C3-C4-C5 -8°; C7-C8-C9-C10 -65°; C11-C12-C13-F14 -31° | 0.035 |
| 3 | C1-C2-C3-C4 17°; C2-C3-C4-C5 -107°; C7-C8-C9-C10 -63°; C11-C12-C13-F14 33° | 0.035 |
| 4 | C1-C2-C3-C4 117°; C2-C3-C4-C5 -6°; C7-C8-C9-C10 109°; C11-C12-C13-F14 96° | 0.039 |